Conformers (computed, gas phase, atoms numbered as in the SMILES, hydrogens last, machine-learned potential, ±0.004 eV)

O=S(=O)(Nc1ccncc1)c1cc(Br)co1:

conformer	shape	ΔE (eV)
1	O1-S2-N4-C5 -169°; S2-N4-C5-C6 -36°; O1-S2-C11-C12 -133°	0.000
2	O1-S2-N4-C5 -59°; S2-N4-C5-C6 39°; O1-S2-C11-C12 0°	0.000
3	O1-S2-N4-C5 175°; S2-N4-C5-C6 30°; O1-S2-C11-C12 -7°	0.042
4	O1-S2-N4-C5 54°; S2-N4-C5-C6 -41°; O1-S2-C11-C12 141°	0.043

O=S(=O)(Nc1ccncc1)c1cccc2c1SCCCC2:

conformer	shape	ΔE (eV)
1	O1-S2-N4-C5 -168°; S2-N4-C5-C6 -33°; O1-S2-C11-C12 -126°	0.000
2	O1-S2-N4-C5 -60°; S2-N4-C5-C6 47°; O1-S2-C11-C12 -10°	0.034
3	O1-S2-N4-C5 65°; S2-N4-C5-C6 145°; O1-S2-C11-C12 8°	0.050
4	O1-S2-N4-C5 -60°; S2-N4-C5-C6 -137°; O1-S2-C11-C12 -8°	0.094

O=S(=O)(Nc1ccncc1)c1ccnnc1:

conformer	shape	ΔE (eV)
1	O1-S2-N4-C5 -171°; S2-N4-C5-C6 131°; O1-S2-C11-C12 -158°	0.000
2	O1-S2-N4-C5 -55°; S2-N4-C5-C6 44°; O1-S2-C11-C12 20°	0.001
3	O1-S2-N4-C5 173°; S2-N4-C5-C6 -133°; O1-S2-C11-C12 -18°	0.018
4	O1-S2-N4-C5 -173°; S2-N4-C5-C6 130°; O1-S2-C11-C12 15°	0.019

O=S(=O)(Nc1ccncc1)c1ccns1:

conformer	shape	ΔE (eV)
1	O1-S2-N4-C5 -171°; S2-N4-C5-C6 -51°; O1-S2-C11-C12 -163°	0.000
2	O1-S2-N4-C5 -55°; S2-N4-C5-C6 -133°; O1-S2-C11-C12 -151°	0.005
3	O1-S2-N4-C5 171°; S2-N4-C5-C6 52°; O1-S2-C11-C12 -19°	0.006
4	O1-S2-N4-C5 54°; S2-N4-C5-C6 136°; O1-S2-C11-C12 149°	0.006

O=S(=O)(Nc1ccncn1)[C@]1(Cl)OC[C@H]1/C=N/O:

conformer	shape	ΔE (eV)
1	O1-S2-N4-C5 167°; S2-N4-C5-C6 -23°; O1-S2-C11-Cl12 177°; C14-C15-C16-N17 -133°; C16-N17-O18-H27 179°	0.000
2	O1-S2-N4-C5 22°; S2-N4-C5-C6 16°; O1-S2-C11-Cl12 61°; C14-C15-C16-N17 -13°; C16-N17-O18-H27 -179°	0.036
3	O1-S2-N4-C5 25°; S2-N4-C5-C6 10°; O1-S2-C11-Cl12 62°; C14-C15-C16-N17 -131°; C16-N17-O18-H27 179°	0.056

O=S(=O)(Nc1ccncn1)[C@]1(Cl)OC[C@H]1/C=N\O:

conformer	shape	ΔE (eV)
1	O1-S2-N4-C5 32°; S2-N4-C5-C6 -21°; O1-S2-C11-Cl12 -49°; C14-C15-C16-N17 -63°; C16-N17-O18-H27 -179°	0.000
2	O1-S2-N4-C5 -172°; S2-N4-C5-C6 18°; O1-S2-C11-Cl12 -55°; C14-C15-C16-N17 -60°; C16-N17-O18-H27 180°	0.003
3	O1-S2-N4-C5 33°; S2-N4-C5-C6 -18°; O1-S2-C11-Cl12 -47°; C14-C15-C16-N17 -177°; C16-N17-O18-H27 -180°	0.042
4	O1-S2-N4-C5 26°; S2-N4-C5-C6 10°; O1-S2-C11-Cl12 62°; C14-C15-C16-N17 -61°; C16-N17-O18-H27 180°	0.044
5	O1-S2-N4-C5 -37°; S2-N4-C5-C6 25°; O1-S2-C11-Cl12 179°; C14-C15-C16-N17 -175°; C16-N17-O18-H27 -179°	0.054